Vibrations, calculated (gas phase, harmonic)

CNc1c(F)cccc1C#N, C8H7FN2

Frequencies (harmonic, cm-1): 54, 121, 153, 180, 211, 238, 294, 329, 417, 424, 455, 528, 547, 563, 592, 609, 680, 738, 790, 831, 920, 973, 974, 1072, 1103, 1153, 1178, 1195, 1252, 1278, 1289, 1378, 1466, 1483, 1503, 1520, 1526, 1562, 1629, 1670, 2272, 3037, 3122, 3153, 3204, 3213, 3227, 3643
Zero-point energy: 85.4 kcal/mol
Entropy at 298.15 K (vibrations below 60 cm^-1 counted as 60): 405.7 J/(mol K)
Rotational constants (GHz): 1.607, 1.073, 0.651

CN(C)[C@@H]1CCCC[C@H](SCC[P@@](C)[C@H]2CNCS2)C1, C15H31N2PS2

Frequencies (harmonic, cm-1): 22, 22, 31, 55, 63, 74, 83, 96, 124, 135, 166, 177, 190, 196, 208, 235, 248, 250, 265, 274, 284, 291, 300, 319, 335, 348, 352, 365, 395, 445, 471, 484, 502, 516, 568, 607, 633, 691, 705, 718, 728, 738, 758, 772, 778, 808, 845, 864, 876, 886, 891, 900, 919, 926, 941, 959, 966, 986, 1010, 1038, 1050, 1057, 1062, 1073, 1077, 1095, 1121, 1130, 1139, 1142, 1156, 1164, 1169, 1180, 1192, 1204, 1224, 1234, 1251, 1253, 1265, 1277, 1279, 1303, 1308, 1309, 1315, 1322, 1324, 1333, 1353, 1357, 1375, 1378, 1391, 1395, 1398, 1413, 1445, 1464, 1470, 1472, 1472, 1481, 1484, 1489, 1490, 1492, 1494, 1498, 1500, 1508, 1509, 1510, 1514, 1524, 2939, 2944, 3012, 3014, 3018, 3019, 3024, 3029, 3033, 3042, 3050, 3052, 3054, 3063, 3067, 3069, 3069, 3072, 3073, 3077, 3079, 3093, 3107, 3108, 3110, 3111, 3116, 3117, 3122, 3147, 3530
Zero-point energy: 284.6 kcal/mol
Entropy at 298.15 K (vibrations below 60 cm^-1 counted as 60): 667.7 J/(mol K)
Rotational constants (GHz): 0.337, 0.169, 0.146

CC[C@@H]1[C@@H](CC(=O)[C@@H]2CCNC2)CC[C@@H]2C[C@@H]3CCCO[C@H]3N[C@@H]21, C20H34N2O2

Frequencies (harmonic, cm-1): 17, 21, 34, 44, 61, 76, 98, 113, 118, 153, 154, 176, 190, 217, 225, 250, 262, 271, 299, 319, 327, 334, 339, 353, 365, 388, 431, 438, 465, 474, 504, 549, 562, 578, 590, 620, 628, 666, 693, 730, 739, 770, 819, 825, 839, 853, 861, 872, 874, 878, 885, 906, 914, 924, 932, 941, 961, 966, 981, 1003, 1006, 1018, 1031, 1039, 1050, 1052, 1068, 1079, 1094, 1096, 1101, 1108, 1115, 1125, 1134, 1135, 1146, 1151, 1172, 1182, 1192, 1197, 1207, 1214, 1224, 1232, 1246, 1252, 1254, 1264, 1281, 1294, 1304, 1311, 1313, 1319, 1321, 1328, 1336, 1338, 1343, 1350, 1360, 1362, 1366, 1370, 1375, 1381, 1384, 1395, 1395, 1402, 1408, 1412, 1414, 1421, 1425, 1434, 1455, 1477, 1484, 1486, 1486, 1490, 1492, 1495, 1501, 1502, 1508, 1508, 1514, 1515, 1523, 1756, 2926, 2966, 2977, 2984, 2991, 3013, 3015, 3015, 3017, 3018, 3028, 3033, 3035, 3037, 3044, 3047, 3050, 3060, 3070, 3070, 3073, 3075, 3076, 3079, 3082, 3088, 3100, 3106, 3110, 3116, 3116, 3132, 3501, 3562
Zero-point energy: 331.7 kcal/mol
Entropy at 298.15 K (vibrations below 60 cm^-1 counted as 60): 654.1 J/(mol K)
Rotational constants (GHz): 0.607, 0.097, 0.091

CC[C@@H]1[C@@H](CC(=O)[C@@H]2CCNC2)CC[C@@H]2C[C@H]3CCCO[C@H]3N[C@@H]21, C20H34N2O2

Frequencies (harmonic, cm-1): 17, 24, 36, 54, 68, 75, 105, 120, 133, 147, 171, 176, 188, 201, 234, 244, 260, 283, 293, 304, 319, 333, 349, 364, 388, 396, 408, 457, 483, 506, 518, 554, 587, 616, 631, 656, 666, 669, 708, 734, 773, 792, 799, 826, 844, 847, 862, 870, 872, 873, 880, 898, 905, 915, 926, 937, 954, 966, 974, 994, 1003, 1016, 1031, 1037, 1046, 1051, 1060, 1067, 1079, 1087, 1098, 1105, 1111, 1116, 1126, 1131, 1138, 1151, 1159, 1176, 1186, 1190, 1211, 1213, 1218, 1232, 1246, 1254, 1256, 1268, 1278, 1300, 1305, 1309, 1313, 1319, 1322, 1331, 1336, 1336, 1344, 1355, 1363, 1366, 1371, 1374, 1377, 1378, 1385, 1389, 1395, 1401, 1408, 1414, 1418, 1423, 1428, 1434, 1461, 1485, 1486, 1487, 1488, 1489, 1494, 1494, 1501, 1501, 1504, 1510, 1515, 1516, 1528, 1754, 2961, 2969, 2977, 2980, 2988, 3005, 3018, 3020, 3023, 3027, 3033, 3044, 3045, 3048, 3050, 3050, 3055, 3058, 3062, 3070, 3071, 3075, 3076, 3082, 3090, 3093, 3103, 3104, 3115, 3116, 3127, 3133, 3501, 3543
Zero-point energy: 332.1 kcal/mol
Entropy at 298.15 K (vibrations below 60 cm^-1 counted as 60): 648.5 J/(mol K)
Rotational constants (GHz): 0.622, 0.102, 0.094

CO[C@@]1(N(C)[C@H](C=O)C(C)C)[C@@H](F)C[C@@H]2[C@H](S)[C@@H](O)COC[C@@H]21, C16H28FNO4S

Frequencies (harmonic, cm-1): 22, 50, 66, 72, 78, 93, 108, 123, 132, 150, 158, 184, 188, 196, 204, 212, 229, 231, 240, 244, 250, 260, 273, 282, 298, 318, 327, 338, 359, 370, 374, 393, 414, 426, 442, 467, 485, 489, 524, 546, 550, 583, 627, 655, 734, 768, 787, 821, 865, 876, 910, 913, 935, 940, 943, 952, 975, 978, 1012, 1022, 1029, 1040, 1064, 1084, 1086, 1096, 1106, 1120, 1134, 1144, 1150, 1158, 1161, 1172, 1180, 1184, 1195, 1200, 1206, 1218, 1232, 1254, 1256, 1262, 1280, 1283, 1297, 1322, 1334, 1341, 1353, 1360, 1363, 1373, 1377, 1385, 1397, 1401, 1404, 1408, 1414, 1416, 1428, 1428, 1431, 1470, 1474, 1490, 1492, 1495, 1503, 1504, 1510, 1511, 1514, 1514, 1524, 1537, 1769, 2716, 2880, 2971, 2999, 3010, 3011, 3027, 3034, 3036, 3044, 3068, 3079, 3087, 3088, 3088, 3097, 3106, 3110, 3112, 3118, 3118, 3120, 3126, 3128, 3134, 3143, 3150, 3801
Zero-point energy: 274.0 kcal/mol
Entropy at 298.15 K (vibrations below 60 cm^-1 counted as 60): 684.2 J/(mol K)
Rotational constants (GHz): 0.446, 0.154, 0.140